Calculated positions (Å), relaxed molecules. Atoms in no particular order

atom x y z
H1 0.700 0.365 1.290
O2 2.110 1.156 0.016
H3 -0.682 -2.157 -1.145
C4 0.531 -0.516 -0.657
C5 -1.282 -1.494 0.823
H6 -2.183 -2.098 0.805
O7 0.311 2.927 -0.446
H8 -1.480 -0.572 1.358
O9 1.407 -0.843 -1.426
C10 -0.215 1.795 0.005
C11 -0.791 -1.230 -0.586
O12 -1.390 1.641 0.202
H13 2.473 0.570 -0.669
H14 1.272 2.781 -0.494
C15 0.812 0.686 0.252
H16 -1.533 -0.600 -1.083
Cl17 -0.062 -2.410 1.758

SMILES: O=C(O)[C@H](O)C(=O)CCCl

---

atom x y z
Cl1 -1.841 -5.487 -0.280
H2 1.473 3.334 0.259
C3 -0.022 1.173 -0.598
C4 1.339 3.266 -0.814
C5 0.523 2.159 -1.332
C6 0.033 1.072 0.851
H7 0.056 -3.647 -1.309
H8 -2.093 -1.661 2.670
H9 0.374 2.164 -2.405
C10 -2.001 -3.355 1.371
H11 3.227 4.351 -1.185
H12 -0.320 0.109 2.661
C13 -0.303 -0.007 1.584
H14 -2.745 -3.922 1.908
C15 -0.422 -3.197 -0.452
C16 -0.672 -1.340 1.092
H17 2.525 3.499 -2.657
H18 0.313 1.964 1.397
C19 2.371 3.881 -1.655
H20 -0.574 0.403 -1.121
C21 -1.628 -2.086 1.789
O22 1.126 4.539 -1.448
C23 -1.394 -3.899 0.245
C24 -0.065 -1.924 -0.025
H25 0.717 -1.393 -0.548

SMILES: Clc1ccc(/C=C\C=C/[C@H]2CO2)cc1

---

atom x y z
H1 0.410 3.650 1.630
H2 0.568 2.556 -1.242
H3 1.594 2.523 0.931
C4 0.691 2.605 1.538
H5 -2.227 0.244 0.793
C6 0.650 1.534 -1.611
O7 -0.406 1.955 0.918
H8 1.542 1.441 -2.223
C9 -0.151 0.645 0.466
C10 1.046 -1.540 1.270
O11 -1.491 -1.145 -0.489
C12 -1.531 -1.359 -1.817
H13 2.488 0.130 1.267
O14 -1.662 -0.492 -2.643
C15 -1.528 0.209 -0.038
C16 0.331 -0.258 1.576
H17 1.251 -1.742 0.230
H18 -0.352 -0.274 2.415
H19 -0.223 1.287 -2.212
H20 -1.871 0.864 -0.833
C21 1.793 -0.401 1.896
H22 2.066 -0.475 2.939
O23 0.828 0.613 -0.539
H24 -0.458 -3.190 -1.719
H25 -1.451 -2.981 -3.183
H26 0.891 2.193 2.527
H27 0.808 -2.399 1.876
H28 -2.202 -3.368 -1.615
C29 -1.404 -2.823 -2.112

SMILES: COC(COC(C)=O)(OC)C1CC1

---

atom x y z
H1 -1.008 -2.089 -3.690
O2 -0.574 -0.754 -2.226
H3 0.648 2.417 2.463
H4 -0.490 -2.826 -2.157
H5 1.955 -1.589 0.683
P6 0.415 -0.277 -1.090
C7 0.021 1.941 1.716
H8 -1.821 0.847 1.435
C9 -0.314 -2.014 -2.860
H10 -1.045 0.599 2.990
O11 -0.009 -1.197 0.134
H12 -1.884 2.104 2.676
C13 0.462 1.950 0.456
H14 0.688 -2.573 1.462
H15 0.710 -2.047 -3.221
C16 0.960 -1.580 1.119
C17 -1.254 1.341 2.218
H18 1.424 2.399 0.248
H19 0.927 -0.877 1.948
C20 -0.244 1.349 -0.726
H21 -0.093 1.959 -1.617
H22 -1.315 1.249 -0.564
O23 1.843 -0.335 -1.399

SMILES: C/C=C\CP(=O)(OC)OC

---

atom x y z
C1 1.370 0.270 -1.516
C2 -2.276 -1.219 1.211
H3 1.238 0.040 -2.573
S4 0.471 1.917 0.836
H5 0.970 -0.542 -0.916
S6 0.435 1.786 -1.193
H7 -1.874 1.444 0.828
F8 3.452 -0.780 -1.356
H9 -0.131 -0.953 1.673
H10 -2.301 -2.179 1.703
H11 -3.182 -0.638 1.299
C12 -0.974 -0.468 1.198
C13 -1.493 -1.096 -0.065
H14 -0.996 -1.980 -0.436
F15 3.408 1.253 -2.157
C16 -1.022 1.022 1.361
H17 -1.872 -0.431 -0.827
H18 3.056 0.828 -0.246
C19 2.842 0.432 -1.238
H20 -1.117 1.296 2.414

SMILES: FC(F)CSSCC1CC1

---

atom x y z
C1 -1.021 -0.445 -3.127
O2 -0.229 -0.844 4.137
C3 1.008 -0.602 2.196
N4 0.574 -0.147 3.544
O5 -1.241 0.062 -1.901
O6 1.049 0.905 3.937
S7 1.034 0.066 -0.451
H8 0.770 -1.659 2.106
H9 2.078 -0.431 2.116
C10 0.249 0.185 1.141
C11 -0.224 0.926 -1.412
H12 0.278 1.444 -2.225
F13 0.144 -1.095 -3.210
H14 -0.716 1.628 -0.747
F15 -1.996 -1.284 -3.405
F16 -0.994 0.505 -4.065
O17 -0.761 0.788 1.366

SMILES: O=C(C[N+](=O)[O-])SCOC(F)(F)F

---

atom x y z
H1 -0.361 2.021 5.108
C2 -0.105 -1.111 -2.165
O3 1.936 -1.359 -0.992
C4 -1.061 1.227 0.637
H5 -2.109 1.331 0.376
H6 -0.334 3.661 4.460
H7 -0.136 0.491 -3.698
H8 0.832 0.554 0.011
H9 -0.836 -1.705 -2.695
C10 -0.654 0.192 -1.560
H11 -1.703 0.352 -1.771
C12 -0.355 2.138 3.003
H13 1.395 -3.785 -0.569
H14 0.482 -3.850 -2.098
C15 0.038 2.649 4.313
C16 -0.665 1.714 1.914
C17 0.601 -3.327 -1.149
H18 1.287 0.533 -2.538
C19 0.917 -1.876 -1.402
H20 1.123 2.666 4.406
C21 0.270 0.224 -2.734
C22 -0.215 0.665 -0.240
H23 -0.347 -3.406 -0.616

SMILES: CC#C/C=C/[C@H]1C[C@H]1C(C)=O

---

atom x y z
C1 -0.864 -3.630 2.691
C2 -2.448 0.266 -3.341
H3 -0.849 -3.994 0.052
H4 -0.957 0.769 1.381
N5 -0.839 -4.457 3.501
C6 -0.965 0.462 -1.326
H7 -3.434 0.268 -3.780
H8 1.723 2.188 3.069
C9 -2.288 0.455 -2.033
C10 -0.902 -1.957 -0.629
H11 -1.597 0.114 -3.988
C12 1.374 0.355 -1.745
C13 -0.876 -2.952 0.335
H14 2.025 0.193 -2.602
H15 -0.895 -2.212 -1.680
H16 2.926 3.465 3.301
C17 -0.926 -1.263 2.070
C18 2.026 1.751 0.192
C19 1.664 1.668 -1.092
H20 -0.837 1.431 -0.827
H21 2.106 0.850 0.794
H22 3.444 1.877 2.718
C23 -0.934 -0.612 -0.257
C24 -0.943 -0.275 1.092
H25 1.569 2.560 -1.700
C26 -0.891 -2.604 1.689
O27 0.057 0.278 -2.283
H28 -0.937 -1.005 3.119
H29 -3.147 0.607 -1.390
H30 1.542 -0.457 -1.029
C31 2.646 2.615 2.686
S32 2.425 3.240 1.012

SMILES: C=C[C@H](OC/C=C/SC)c1ccc(C#N)cc1